Reaction energies, computed (gas phase, 298.15 K, ±3 kJ/mol)

reaction: type | heat of reaction (kJ/mol)
COc1cc(S)cc(C(C)C)c1 + C -> CCC + COc1cc(C)cc(S)c1: exchange of groups with methane | 16.3
COc1cc(S)cc(C(C)C)c1 + ClCl -> COc1cc(S)cc(C(C)CCl)c1 + Cl: chlorination of a saturated carbon | -120.3
COc1cc(S)cc(C(C)C)c1 + ClCl -> CC(C)c1cc(S)cc(OCCl)c1 + Cl: chlorination of a saturated carbon | -126.8
COc1cc(S)cc(C(C)C)c1 + C -> CC + CCc1cc(S)cc(OC)c1: exchange of groups with methane | 16.5
C=CCOC(C=C)Oc1ccccc1 + Br -> C=CCOC(Oc1ccccc1)C(C)Br: addition of hydrogen bromide to the C=C bond | -78.5
C=CCOC(C=C)Oc1ccccc1 + BrBr -> C=CCOC(Oc1ccccc1)C(Br)CBr: addition of bromine to the C=C bond | -113.5
C=CCOC(C=C)Oc1ccccc1 + [H][H] -> C=CCOC(CC)Oc1ccccc1: hydrogenation of the C=C bond | -135.1
C=CCOC(C=C)Oc1ccccc1 + BrBr -> C=CC(OCC(Br)CBr)Oc1ccccc1: addition of bromine to the C=C bond | -129.2
CC(=O)Oc1ccc2cc(Cl)oc2c1 + C -> CC + O=COc1ccc2cc(Cl)oc2c1: exchange of groups with methane | 43.0
CC(=O)Oc1ccc2cc(Cl)oc2c1 + ClCl -> O=C(CCl)Oc1ccc2cc(Cl)oc2c1 + Cl: chlorination of a saturated carbon | -94.6
CC(=O)Oc1ccc2cc(Cl)oc2c1 + O[N+](=O)[O-] -> CC(=O)Oc1cc([N+](=O)[O-])c2cc(Cl)oc2c1 + O: nitration of the aromatic ring with nitric acid | -121.9
CC(=O)Oc1ccc2cc(Cl)oc2c1 + ClCl -> CC(=O)Oc1cc(Cl)c2cc(Cl)oc2c1 + Cl: chlorination of the aromatic ring | -120.3
NC(=O)c1ccc([N+](=O)[O-])cn1 + ClCl -> NC(=O)c1cc(Cl)c([N+](=O)[O-])cn1 + Cl: chlorination of the aromatic ring | -93.2
NC(=O)c1ccc([N+](=O)[O-])cn1 + ClCl -> NC(=O)c1ncc([N+](=O)[O-])cc1Cl + Cl: chlorination of the aromatic ring | -88.3
NC(=O)c1ccc([N+](=O)[O-])cn1 + O[N+](=O)[O-] -> NC(=O)c1ncc([N+](=O)[O-])cc1[N+](=O)[O-] + O: nitration of the aromatic ring with nitric acid | -71.6
NC(=O)c1ccc([N+](=O)[O-])cn1 + O -> N + O=C(O)c1ccc([N+](=O)[O-])cn1: hydrolysis of the C(=O)-N bond | 20.2
CC(=O)NC=CCS(C)(=O)=O + [H][H] -> CC(=O)NCCCS(C)(=O)=O: hydrogenation of the C=C bond | -102.4
CC(=O)NC=CCS(C)(=O)=O + ClCl -> CC(=O)NC=CC(Cl)S(C)(=O)=O + Cl: chlorination of a saturated carbon | -99.1
CC(=O)NC=CCS(C)(=O)=O + C=CC=C -> CC(=O)NC1CC=CCC1CS(C)(=O)=O: Diels-Alder reaction with 1,3-butadiene | -150.1
CC(=O)NC=CCS(C)(=O)=O + O -> CC(=O)NCC(O)CS(C)(=O)=O: addition of water to the C=C bond | -38.7